**Calculated conformers of C=C(C)C/C(O)=C\CCl (isolated molecules, atoms numbered as in the SMILES, hydrogens last, ±0.1 kcal/mol)**

conformer: shape | relative energy (kcal/mol)
1: C1-C2-C4-C5 -107°; C2-C4-C5-O6 53°; C4-C5-O6-H17 -15°; C5-C7-C8-Cl9 94° | 0.00
2: C1-C2-C4-C5 109°; C2-C4-C5-O6 -53°; C4-C5-O6-H17 13°; C5-C7-C8-Cl9 97° | 0.60
3: C1-C2-C4-C5 125°; C2-C4-C5-O6 97°; C4-C5-O6-H17 -179°; C5-C7-C8-Cl9 -102° | 1.12
4: C1-C2-C4-C5 -9°; C2-C4-C5-O6 -90°; C4-C5-O6-H17 179°; C5-C7-C8-Cl9 102° | 1.27
5: C1-C2-C4-C5 111°; C2-C4-C5-O6 -75°; C4-C5-O6-H17 179°; C5-C7-C8-Cl9 103° | 1.51